## Calculated isomers (isolated molecules, 298.15 K)

### C7H6BrN3O2 (±0.6 kcal/mol)

isomer,ΔH relative to the lowest isomer listed (kcal/mol)
Brc1oncc1CCc1cnon1,48.3
CCOc1nc2onnc2cc1Br,0.0

### C10H12N2O3 (±0.7 kcal/mol)

isomer,ΔH relative to the lowest isomer listed (kcal/mol)
Cc1ccc(N)c(C(=O)OC/C=N/O)c1,40.8
CC(=O)Oc1cccc(C(=O)NCN)c1,0.0
NC[C@H](C=O)Cc1ccc([N+](=O)[O-])cc1,84.3

### C6H16N2Si (±0.19 kcal/mol)

isomer,ΔH relative to the lowest isomer listed (kcal/mol)
C[Si](C)(C)[C@H]1C[N@]1CN,0.0
C[Si](C)(C)[C@H]1C[N@@]1CN,3.4

### C6H13N3S (±0.5 kcal/mol)

isomer,ΔH relative to the lowest isomer listed (kcal/mol)
NN[C@]12CCS[C@H]1CNC2,0.0
C=C[C@]1(NN)CNCSC1,15.9